Calculated vibrations of CC[C@H]1C[C@H](OC)CO1, C7H14O2 (gas phase, harmonic)

Frequencies (harmonic, cm-1): 34, 109, 119, 148, 172, 213, 246, 283, 369, 421, 467, 480, 622, 713, 775, 847, 876, 933, 959, 982, 997, 1060, 1082, 1100, 1122, 1155, 1163, 1172, 1188, 1213, 1239, 1264, 1276, 1309, 1327, 1348, 1360, 1379, 1411, 1418, 1432, 1474, 1482, 1484, 1502, 1506, 1514, 1517, 1518, 2970, 2999, 3022, 3033, 3034, 3042, 3055, 3059, 3077, 3114, 3120, 3122, 3133, 3140
Zero-point energy: 129.7 kcal/mol
Entropy at 298.15 K (vibrations below 60 cm^-1 counted as 60): 405.7 J/(mol K)
Rotational constants (GHz): 3.846, 0.867, 0.779